**Calculated vibrations (isolated molecules, harmonic)**

**N=C(CCN)c1cccs1, C7H10N2S**

Harmonic vibrations (cm^-1): 46, 57, 121, 160, 192, 224, 279, 365, 430, 456, 481, 566, 577, 686, 700, 724, 765, 841, 851, 868, 878, 896, 919, 936, 984, 1072, 1086, 1101, 1117, 1169, 1184, 1217, 1264, 1338, 1354, 1388, 1405, 1430, 1477, 1488, 1519, 1567, 1652, 1667, 2997, 3057, 3085, 3112, 3214, 3227, 3250, 3466, 3502, 3590
Zero-point energy: 102.9 kcal/mol
Entropy at 298.15 K (vibrations below 60 cm^-1 counted as 60): 412.8 J/(mol K)
Rotational constants (GHz): 2.255, 0.741, 0.637

**O=C(O)CC/C(O)=C/S, C5H8O3S**

Harmonic vibrations (cm^-1): 29, 46, 58, 159, 194, 222, 258, 298, 369, 471, 512, 542, 610, 633, 658, 693, 755, 819, 834, 873, 936, 978, 991, 1071, 1161, 1172, 1212, 1253, 1311, 1323, 1368, 1412, 1431, 1471, 1476, 1694, 1818, 2669, 3060, 3068, 3120, 3136, 3227, 3666, 3771
Zero-point energy: 81.2 kcal/mol
Entropy at 298.15 K (vibrations below 60 cm^-1 counted as 60): 419.0 J/(mol K)
Rotational constants (GHz): 2.425, 0.697, 0.632